Relaxed molecules, calculated positions (pm). Atoms in the order of the SMILES, hydrogens last

**CC/C=C/C=N/c1ccc(C)cc1**

Bonds of each atom but hydrogen, with their lengths:
C1: C2 152.0, H14 108.9, H15 108.8, H16 109.0
C2: C1 152.0, C3 149.5, H17 109.3, H18 109.3
C3: C2 149.5, C4 134.1, H19 108.7
C4: C3 134.1, C5 145.2, H20 108.0
C5: C4 145.2, N6 128.0, H21 109.4
N6: C5 128.0, C7 141.0
C7: N6 141.0, C8 139.5, C13 139.4
C8: C7 139.5, C9 139.1, H22 108.1
C9: C8 139.1, C10 139.4, H23 108.3
C10: C9 139.4, C11 150.2, C12 139.6
C11: C10 150.2, H24 109.1, H25 108.9, H26 108.9
C12: C10 139.6, C13 138.8, H27 108.2
C13: C7 139.4, C12 138.8, H28 108.1

Angles: C1–C2–C3 115°, C2–C3–C4 126°, C3–C4–C5 121°, C4–C5–N6 121°, C5–N6–C7 118°, N6–C7–C8 123°, N6–C7–C13 118°, C8–C7–C13 119°, C7–C8–C9 120°, C8–C9–C10 121°, C9–C10–C11 121°, C9–C10–C12 118°, C11–C10–C12 121°, C10–C12–C13 121°, C7–C13–C12 120°

Positions:
C1 -403.1 211.3 -275.5
C2 -273.6 290.7 -269.7
C3 -164.6 228.2 -188.7
C4 -172.2 111.8 -122.5
C5 -59.0 59.4 -48.2
N6 -66.4 -52.0 14.4
C7 49.5 -99.2 79.3
C8 176.5 -92.2 21.9
C9 286.9 -142.3 90.0
C10 273.9 -200.0 216.2
C11 393.2 -256.1 288.1
C12 146.2 -207.4 272.1
C13 35.1 -159.4 204.2
H14 -476.6 263.0 -337.0
H15 -386.8 112.6 -318.4
H16 -445.8 198.3 -176.1
H17 -293.0 390.6 -229.7
H18 -235.6 307.1 -370.9
H19 -70.9 283.1 -184.3
H20 -261.9 51.6 -122.2
H21 32.3 119.7 -47.6
H22 188.4 -50.1 -77.0
H23 384.7 -136.8 43.8
H24 410.7 -360.0 259.9
H25 378.8 -253.3 396.0
H26 483.4 -199.9 264.3
H27 133.6 -252.0 369.9
H28 -63.8 -166.5 247.3

**Cc1ccc(/C=C\CN)cc1**

Bonds of each atom but hydrogen, with their lengths:
C1: C2 150.3, H12 108.9, H13 109.0, H14 108.8
C2: C1 150.3, C3 139.2, C11 139.8
C3: C2 139.2, C4 139.1, H15 108.2
C4: C3 139.1, C5 139.5, H16 108.1
C5: C4 139.5, C6 147.1, C10 140.0
C6: C5 147.1, C7 134.1, H17 108.5
C7: C6 134.1, C8 149.6, H18 108.4
C8: C7 149.6, N9 146.6, H19 109.3, H20 109.4
N9: C8 146.6, H21 101.2, H22 101.2
C10: C5 140.0, C11 138.5, H23 108.3
C11: C2 139.8, C10 138.5, H24 108.2

Angles: C1–C2–C3 121°, C1–C2–C11 121°, C3–C2–C11 118°, C2–C3–C4 121°, C3–C4–C5 121°, C4–C5–C6 123°, C4–C5–C10 118°, C6–C5–C10 119°, C5–C6–C7 127°, C6–C7–C8 127°, C7–C8–N9 109°, C5–C10–C11 121°, C2–C11–C10 121°

Positions:
C1 203.7 -99.9 328.1
C2 130.1 -35.1 214.2
C3 158.7 -67.2 81.8
C4 91.2 -5.9 -23.3
C5 -7.9 89.2 0.9
C6 -81.9 156.5 -106.9
C7 -124.3 103.0 -222.3
C8 -112.5 -39.5 -266.3
N9 -234.6 -77.6 -337.9
C10 -34.7 123.2 134.0
C11 32.3 61.8 238.5
H12 134.1 -138.4 402.5
H13 268.9 -28.3 378.1
H14 265.1 -182.6 292.9
H15 235.4 -140.4 60.4
H16 118.4 -30.2 -125.1
H17 -105.8 260.7 -88.6
H18 -177.2 167.0 -292.0
H19 -90.1 -103.5 -180.6
H20 -29.4 -49.6 -336.7
H21 -225.7 -171.6 -374.2
H22 -312.7 -78.8 -273.6
H23 -109.9 198.2 155.2
H24 9.0 89.2 340.6

**CC(=O)/C=C/C=C/C=C\C1CC1**

Bonds of each atom but hydrogen, with their lengths:
C1: C2 150.8, H13 108.5, H14 109.0, H15 109.1
C2: C1 150.8, O3 121.6, C4 148.0
O3: C2 121.6
C4: C2 148.0, C5 134.6, H16 108.3
C5: C4 134.6, C6 143.9, H17 108.5
C6: C5 143.9, C7 135.1, H18 108.5
C7: C6 135.1, C8 144.3, H19 108.5
C8: C7 144.3, C9 134.6, H20 108.4
C9: C8 134.6, C10 146.8, H21 108.5
C10: C9 146.8, C11 151.3, C12 151.2, H22 108.0
C11: C10 151.3, C12 149.5, H23 108.0, H24 107.8
C12: C10 151.2, C11 149.5, H25 107.9, H26 108.0

Angles: C1–C2–O3 122°, C1–C2–C4 116°, O3–C2–C4 122°, C2–C4–C5 121°, C4–C5–C6 124°, C5–C6–C7 123°, C6–C7–C8 123°, C7–C8–C9 126°, C8–C9–C10 127°, C9–C10–C11 118°, C9–C10–C12 118°, C11–C10–C12 59°, C10–C11–C12 60°, C10–C12–C11 60°

Positions:
C1 127.4 -509.5 242.4
C2 145.3 -363.6 208.9
O3 238.9 -299.1 252.1
C4 42.6 -303.9 120.6
C5 48.4 -174.3 84.6
C6 -47.7 -109.3 -0.6
C7 -38.9 21.1 -34.7
C8 -134.5 87.7 -119.9
C9 -130.7 217.3 -156.2
C10 -30.4 317.2 -117.3
C11 -76.2 459.8 -96.1
C12 5.1 425.4 -216.8
H13 207.2 -542.4 308.2
H14 127.8 -568.7 150.9
H15 30.7 -524.9 290.4
H16 -37.9 -367.4 85.7
H17 131.2 -115.4 122.6
H18 -130.4 -168.6 -38.2
H19 44.6 78.4 4.3
H20 -216.0 26.7 -157.2
H21 -209.6 254.1 -220.9
H22 50.2 283.8 -53.6
H23 -181.4 479.7 -110.0
H24 -29.1 515.7 -16.9
H25 107.9 458.0 -220.0
H26 -45.0 422.1 -312.4

**C=C[C@@H](N/C=C/COC)C(=C)C**

Bonds of each atom but hydrogen, with their lengths:
C1: C2 133.2, H13 108.0, H14 108.2
C2: C1 133.2, C3 150.4, H15 108.4
C3: C2 150.4, N4 145.5, C10 151.9, H16 109.4
N4: C3 145.5, C5 138.9, H17 101.0
C5: N4 138.9, C6 133.8, H18 108.5
C6: C5 133.8, C7 149.3, H19 108.5
C7: C6 149.3, O8 142.0, H20 109.0, H21 109.7
O8: C7 142.0, C9 140.9
C9: O8 140.9, H22 109.2, H23 109.7, H24 108.6
C10: C3 151.9, C11 133.3, C12 149.8
C11: C10 133.3, H25 108.3, H26 108.2
C12: C10 149.8, H27 109.2, H28 108.7, H29 109.1

Angles: C1–C2–C3 126°, C2–C3–N4 111°, C2–C3–C10 110°, N4–C3–C10 113°, C3–N4–C5 117°, N4–C5–C6 126°, C5–C6–C7 122°, C6–C7–O8 114°, C7–O8–C9 112°, C3–C10–C11 121°, C3–C10–C12 116°, C11–C10–C12 123°

Positions:
C1 -359.7 -29.9 -9.9
C2 -285.1 -12.7 99.1
C3 -134.8 -16.7 104.2
N4 -78.4 -22.6 -29.8
C5 59.3 -38.5 -39.2
C6 138.8 14.0 -133.1
C7 284.4 -18.1 -141.4
O8 319.8 -92.2 -257.3
C9 268.2 -223.3 -255.1
C10 -81.9 99.8 186.0
C11 -26.9 79.5 305.7
C12 -94.3 235.7 124.1
H13 -467.5 -25.4 -4.1
H14 -315.4 -50.9 -106.3
H15 -332.9 6.2 194.5
H16 -105.3 -108.7 155.5
H17 -114.0 50.1 -90.2
H18 101.2 -103.5 36.9
H19 97.6 79.3 -209.3
H20 344.0 72.9 -147.5
H21 315.0 -73.1 -51.5
H22 159.0 -224.0 -255.7
H23 302.8 -277.4 -166.2
H24 305.2 -273.6 -344.0
H25 -17.4 -20.2 346.8
H26 9.7 161.8 365.7
H27 -30.2 243.4 36.0
H28 -64.8 313.3 194.2
H29 -196.7 254.9 91.8

**C#CC/C=C/OCC(C)C**

Bonds of each atom but hydrogen, with their lengths:
C1: C2 120.5, H11 106.2
C2: C1 120.5, C3 146.1
C3: C2 146.1, C4 150.8, H12 109.2, H13 109.3
C4: C3 150.8, C5 133.4, H14 108.1
C5: C4 133.4, O6 135.4, H15 108.2
O6: C5 135.4, C7 141.8
C7: O6 141.8, C8 151.4, H16 109.6, H17 109.7
C8: C7 151.4, C9 152.2, C10 152.4, H18 109.3
C9: C8 152.2, H19 109.3, H20 108.7, H21 109.1
C10: C8 152.4, H22 109.1, H23 109.1, H24 108.9

Angles: C1–C2–C3 180°, C2–C3–C4 115°, C3–C4–C5 123°, C4–C5–O6 127°, C5–O6–C7 116°, O6–C7–C8 109°, C7–C8–C9 111°, C7–C8–C10 109°, C9–C8–C10 111°

Positions:
C1 -382.5 -208.6 247.4
C2 -363.5 -149.7 144.0
C3 -339.8 -78.3 18.8
C4 -195.4 -44.3 -8.0
C5 -96.2 -76.3 75.2
O6 35.8 -50.2 59.9
C7 72.7 18.7 -58.4
C8 222.5 40.4 -57.6
C9 265.0 125.9 60.9
C10 264.5 104.3 -189.4
H11 -399.7 -260.4 338.5
H12 -399.3 13.3 19.5
H13 -378.9 -138.8 -63.4
H14 -176.4 8.4 -100.4
H15 -114.7 -129.2 167.7
H16 42.4 -40.2 -145.7
H17 20.5 115.1 -62.6
H18 269.8 -57.8 -49.2
H19 218.7 224.7 54.7
H20 235.3 80.2 155.0
H21 373.2 139.6 61.8
H22 236.6 42.4 -274.8
H23 217.4 202.0 -201.5
H24 372.4 118.9 -192.3

**C=C[C@@H](C=O)C[C@H](C=C)B(O)O**

Bonds of each atom but hydrogen, with their lengths:
C1: C2 133.0, H13 108.1, H14 108.1
C2: C1 133.0, C3 150.6, H15 108.5
C3: C2 150.6, C4 151.7, C6 153.2, H16 109.7
C4: C3 151.7, O5 120.9, H17 110.3
O5: C4 120.9
C6: C3 153.2, C7 153.6, H18 109.1, H19 109.4
C7: C6 153.6, C8 150.4, B10 159.0, H20 109.5
C8: C7 150.4, C9 133.3, H21 108.7
C9: C8 133.3, H22 108.2, H23 108.0
B10: C7 159.0, O11 136.4, O12 135.9
O11: B10 136.4, H24 96.0
O12: B10 135.9, H25 96.2

Angles: C1–C2–C3 124°, C2–C3–C4 106°, C2–C3–C6 112°, C4–C3–C6 114°, C3–C4–O5 125°, C3–C6–C7 115°, C6–C7–C8 109°, C6–C7–B10 117°, C8–C7–B10 107°, C7–C8–C9 125°, C7–B10–O11 117°, C7–B10–O12 125°, O11–B10–O12 118°

Positions:
C1 266.6 248.2 -56.2
C2 199.7 179.7 36.1
C3 134.1 46.2 12.4
C4 224.1 -57.5 76.8
O5 190.6 -135.0 163.3
C6 -10.4 42.3 63.2
C7 -109.0 -30.9 -29.0
C8 -247.7 -20.3 28.3
C9 -353.4 29.5 -35.8
B10 -81.4 -185.3 -55.0
O11 -130.4 -237.7 -171.0
O12 -18.1 -269.3 31.1
H13 276.5 211.4 -157.4
H14 312.5 343.3 -33.1
H15 191.0 219.0 136.9
H16 138.0 26.4 -95.4
H17 328.4 -56.1 40.8
H18 -45.5 144.9 75.3
H19 -11.9 -2.6 162.9
H20 -109.6 19.1 -126.4
H21 -260.3 -57.3 129.7
H22 -344.9 66.7 -137.1
H23 -450.7 33.3 10.8
H24 -113.8 -332.1 -176.2
H25 25.9 -226.2 105.0